Conformers (computed, isolated molecules, atoms numbered as in the SMILES, hydrogens last, machine-learned potential, ±0.004 eV):

CC(=O)COO

{"conformer": "1", "shape": "C1-C2-C4-O5 175°; C2-C4-O5-O6 67°; C4-O5-O6-H12 -82°; hydrogen bond O6-H···O3 2.09 Å", "delta_e_ev": 0.000}
{"conformer": "2", "shape": "C1-C2-C4-O5 22°; C2-C4-O5-O6 65°; C4-O5-O6-H12 110°", "delta_e_ev": 0.059}
{"conformer": "3", "shape": "C1-C2-C4-O5 21°; C2-C4-O5-O6 -171°; C4-O5-O6-H12 -111°", "delta_e_ev": 0.139}

CC(=O)NCOO

{"conformer": "1", "shape": "C1-C2-N4-C5 -177°; C2-N4-C5-O6 64°; N4-C5-O6-O7 -98°; C5-O6-O7-H14 62°; hydrogen bond O7-H···O3 1.83 Å", "delta_e_ev": 0.000}
{"conformer": "2", "shape": "C1-C2-N4-C5 -176°; C2-N4-C5-O6 90°; N4-C5-O6-O7 69°; C5-O6-O7-H14 -129°", "delta_e_ev": 0.052}
{"conformer": "3", "shape": "C1-C2-N4-C5 14°; C2-N4-C5-O6 72°; N4-C5-O6-O7 69°; C5-O6-O7-H14 -106°", "delta_e_ev": 0.086}
{"conformer": "4", "shape": "C1-C2-N4-C5 15°; C2-N4-C5-O6 97°; N4-C5-O6-O7 -70°; C5-O6-O7-H14 107°", "delta_e_ev": 0.092}
{"conformer": "5", "shape": "C1-C2-N4-C5 16°; C2-N4-C5-O6 70°; N4-C5-O6-O7 66°; C5-O6-O7-H14 124°", "delta_e_ev": 0.122}

CC(C)(C)COO

{"conformer": "1", "shape": "C1-C2-C5-O6 -60°; C2-C5-O6-O7 177°; C5-O6-O7-H19 116°", "delta_e_ev": 0.000}
{"conformer": "2", "shape": "C1-C2-C5-O6 58°; C2-C5-O6-O7 84°; C5-O6-O7-H19 120°", "delta_e_ev": 0.025}
{"conformer": "3", "shape": "C1-C2-C5-O6 -179°; C2-C5-O6-O7 92°; C5-O6-O7-H19 -110°", "delta_e_ev": 0.056}

COCOO

{"conformer": "1", "shape": "C1-O2-C3-O4 -71°; O2-C3-O4-O5 -70°; C3-O4-O5-H11 73°", "delta_e_ev": 0.000}
{"conformer": "2", "shape": "C1-O2-C3-O4 -62°; O2-C3-O4-O5 -69°; C3-O4-O5-H11 -123°", "delta_e_ev": 0.055}
{"conformer": "3", "shape": "C1-O2-C3-O4 -76°; O2-C3-O4-O5 83°; C3-O4-O5-H11 126°", "delta_e_ev": 0.081}
{"conformer": "4", "shape": "C1-O2-C3-O4 107°; O2-C3-O4-O5 -70°; C3-O4-O5-H11 102°", "delta_e_ev": 0.090}
{"conformer": "5", "shape": "C1-O2-C3-O4 169°; O2-C3-O4-O5 -70°; C3-O4-O5-H11 79°", "delta_e_ev": 0.093}

COc1ccc(COO)cc1

{"conformer": "1", "shape": "C1-O2-C3-C4 0°; C5-C6-C7-O8 69°; C6-C7-O8-O9 68°; C7-O8-O9-H19 -92°", "delta_e_ev": 0.000}
{"conformer": "2", "shape": "C1-O2-C3-C4 180°; C5-C6-C7-O8 -84°; C6-C7-O8-O9 176°; C7-O8-O9-H19 121°", "delta_e_ev": 0.041}
{"conformer": "3", "shape": "C1-O2-C3-C4 1°; C5-C6-C7-O8 114°; C6-C7-O8-O9 -65°; C7-O8-O9-H19 -119°", "delta_e_ev": 0.053}
{"conformer": "4", "shape": "C1-O2-C3-C4 179°; C5-C6-C7-O8 -135°; C6-C7-O8-O9 -82°; C7-O8-O9-H19 -119°", "delta_e_ev": 0.116}

NC(=O)COO

{"conformer": "1", "shape": "H7-N1-C2-O3 -171°; N1-C2-C4-O5 -11°; C2-C4-O5-O6 -71°; C4-O5-O6-H11 -119°", "delta_e_ev": 0.000}
{"conformer": "2", "shape": "H7-N1-C2-O3 -2°; N1-C2-C4-O5 168°; C2-C4-O5-O6 68°; C4-O5-O6-H11 -76°; hydrogen bond O6-H···O3 1.99 Å", "delta_e_ev": 0.011}
{"conformer": "3", "shape": "H7-N1-C2-O3 -3°; N1-C2-C4-O5 -19°; C2-C4-O5-O6 165°; C4-O5-O6-H11 111°", "delta_e_ev": 0.074}